Calculated tautomeric equilibria (gas phase, 298.15 K, machine-learned potential, ±1.9 kJ/mol)

tautomer A: tautomer B | ΔH (A to B) (kJ/mol) | ΔG (A to B) (kJ/mol) | B at equilibrium (%)
CC(O)=NCCCCC(C)C: CC(=O)NCCCCC(C)C | -55.0 | -53.7 | >99
C=C(O)NCCCCC(C)C: CC(=O)NCCCCC(C)C | -106.0 | -109.1 | >99
CC(O)=NCCCC=CO: CC(=O)NCCCCC=O | -76.8 | -81.4 | >99
CC(=O)NCCCC=CO: CC(=O)NCCCCC=O | -29.7 | -31.4 | >99
CC(O)=NCCCCC=O: CC(=O)NCCCCC=O | -56.5 | -55.4 | >99
C=C(O)NCCCC=CO: CC(=O)NCCCCC=O | -138.7 | -145.9 | >99